Vibrations of C=C(C)CNC(=O)CC1CC1, C9H15NO, computed (gas phase, harmonic)

Vibrational wavenumbers, cm⁻¹: 27, 48, 53, 66, 101, 161, 183, 254, 279, 315, 325, 396, 427, 457, 509, 560, 635, 671, 738, 789, 817, 837, 844, 874, 912, 919, 949, 990, 1002, 1022, 1053, 1061, 1083, 1089, 1114, 1143, 1157, 1206, 1227, 1255, 1271, 1301, 1316, 1326, 1383, 1418, 1425, 1452, 1466, 1476, 1477, 1489, 1499, 1519, 1561, 1707, 1740, 3036, 3041, 3057, 3099, 3106, 3114, 3130, 3137, 3140, 3149, 3156, 3226, 3229, 3243, 3637
Zero-point energy: 597.4 kJ/mol
Entropy at 298.15 K (vibrations below 60 cm^-1 counted as 60): 463.2 J/(mol K)
Rotational constants (GHz): 1.799, 0.588, 0.510